Conformers of CN(C)[C@@H]1NC[C@@H](C(F)(F)F)c2ccccc21, calculated (gas phase, atoms numbered as in the SMILES, hydrogens last, machine-learned potential, ±0.1 kcal/mol)

{"conformer": "1", "shape": "C1-N2-C4-N5 58°; C6-C7-C8-F9 -165°", "energy_above_the_lowest_kcal_per_mol": 0.00}
{"conformer": "2", "shape": "C1-N2-C4-N5 -68°; C6-C7-C8-F9 71°", "energy_above_the_lowest_kcal_per_mol": 0.67}
{"conformer": "3", "shape": "C1-N2-C4-N5 -61°; C6-C7-C8-F9 -50°", "energy_above_the_lowest_kcal_per_mol": 1.17}
{"conformer": "4", "shape": "C1-N2-C4-N5 78°; C6-C7-C8-F9 -52°", "energy_above_the_lowest_kcal_per_mol": 4.08}